Vibrations, computed (gas phase, harmonic)

C=C(C)CC(=O)/N=C\P(C)C, C8H14NOP:

Harmonic vibrations (cm^-1): 38, 40, 56, 79, 112, 141, 152, 180, 188, 208, 221, 266, 303, 363, 407, 427, 466, 494, 641, 681, 699, 726, 731, 742, 835, 839, 869, 883, 910, 917, 941, 963, 977, 996, 1044, 1075, 1137, 1246, 1300, 1315, 1321, 1330, 1361, 1419, 1450, 1467, 1470, 1475, 1478, 1485, 1488, 1498, 1661, 1702, 1751, 3028, 3031, 3033, 3052, 3067, 3098, 3117, 3117, 3130, 3130, 3133, 3143, 3146, 3233
Zero-point energy: 5.605 eV
Entropy at 298.15 K (vibrations below 60 cm^-1 counted as 60): 492.5 J/(mol K)
Rotational constants (GHz): 1.339, 0.677, 0.594

CP(C)C(O)(O)CCCl, C5H12ClO2P:

Harmonic vibrations (cm^-1): 45, 58, 124, 154, 190, 211, 226, 239, 249, 278, 309, 326, 393, 414, 442, 462, 555, 672, 688, 708, 729, 828, 866, 892, 908, 924, 954, 971, 1050, 1096, 1111, 1214, 1260, 1308, 1322, 1333, 1344, 1366, 1422, 1465, 1468, 1474, 1479, 1484, 1488, 3034, 3036, 3046, 3104, 3111, 3119, 3122, 3132, 3135, 3179, 3738, 3819
Zero-point energy: 4.654 eV
Entropy at 298.15 K (vibrations below 60 cm^-1 counted as 60): 446.9 J/(mol K)
Rotational constants (GHz): 2.282, 0.622, 0.601

N#Cc1cc2cc(C(=O)CCl)ccc2o1, C11H6ClNO2:

Harmonic vibrations (cm^-1): 38, 52, 74, 116, 126, 165, 201, 247, 301, 321, 373, 422, 448, 476, 515, 552, 571, 595, 639, 651, 689, 735, 765, 801, 839, 842, 851, 908, 937, 945, 969, 992, 1050, 1136, 1144, 1163, 1216, 1271, 1284, 1298, 1305, 1348, 1379, 1476, 1482, 1504, 1606, 1632, 1662, 1742, 2287, 3097, 3179, 3209, 3211, 3226, 3270
Zero-point energy: 3.926 eV
Entropy at 298.15 K (vibrations below 60 cm^-1 counted as 60): 468.5 J/(mol K)
Rotational constants (GHz): 1.275, 0.262, 0.224

Cl[C@H]1CC[C@H]1Oc1ccccc1, C10H11ClO:

Harmonic vibrations (cm^-1): 34, 54, 106, 152, 180, 264, 316, 340, 374, 419, 512, 574, 600, 622, 662, 701, 713, 761, 764, 830, 842, 898, 910, 939, 976, 994, 997, 1016, 1017, 1047, 1078, 1102, 1133, 1162, 1172, 1194, 1202, 1249, 1265, 1272, 1275, 1284, 1314, 1332, 1359, 1389, 1480, 1492, 1501, 1533, 1638, 1653, 3025, 3078, 3092, 3129, 3148, 3159, 3184, 3191, 3206, 3212, 3219
Zero-point energy: 5.104 eV
Entropy at 298.15 K (vibrations below 60 cm^-1 counted as 60): 424.0 J/(mol K)
Rotational constants (GHz): 1.752, 0.485, 0.463

Cl[C@H]1CC[C@@H]1Oc1ccccc1, C10H11ClO:

Harmonic vibrations (cm^-1): 38, 52, 92, 168, 199, 240, 293, 346, 374, 420, 451, 514, 594, 606, 629, 704, 743, 766, 807, 837, 849, 907, 920, 946, 974, 980, 998, 1016, 1023, 1047, 1101, 1110, 1130, 1139, 1171, 1197, 1213, 1239, 1254, 1260, 1273, 1278, 1315, 1329, 1361, 1400, 1489, 1492, 1508, 1533, 1639, 1651, 3058, 3088, 3089, 3119, 3150, 3161, 3184, 3191, 3204, 3212, 3220
Zero-point energy: 5.102 eV
Entropy at 298.15 K (vibrations below 60 cm^-1 counted as 60): 427.0 J/(mol K)
Rotational constants (GHz): 1.595, 0.490, 0.391

O=[N+]([O-])c1cccnc1-c1ccc(F)cc1, C11H7FN2O2:

Harmonic vibrations (cm^-1): 48, 54, 65, 100, 143, 178, 228, 282, 295, 366, 400, 410, 423, 459, 525, 553, 580, 596, 642, 659, 724, 745, 758, 786, 830, 831, 841, 860, 871, 965, 972, 982, 1001, 1032, 1051, 1072, 1115, 1120, 1169, 1180, 1253, 1263, 1270, 1317, 1326, 1335, 1396, 1437, 1472, 1485, 1558, 1585, 1608, 1641, 1643, 1659, 3183, 3184, 3207, 3212, 3220, 3222, 3225
Zero-point energy: 4.440 eV
Entropy at 298.15 K (vibrations below 60 cm^-1 counted as 60): 466.6 J/(mol K)
Rotational constants (GHz): 1.039, 0.358, 0.284